Geometry, calculated (isolated molecules, Å, at the energy minimum):

32
C10H15ClN4O2
C -1.502 -0.150 -2.302
C 0.439 1.755 1.233
H -1.374 0.618 -3.064
H -0.222 2.839 -0.415
N -0.479 2.260 2.018
C 0.891 0.972 3.255
H -0.014 -3.225 -1.696
H -0.964 -1.831 -3.558
N 1.310 0.946 1.938
H -0.936 -0.322 1.089
H 3.312 -0.631 -0.044
N 2.563 -0.013 0.211
H -0.350 -2.496 0.473
C -0.643 -1.367 -2.629
H 0.398 -1.059 -2.743
H 1.488 2.366 -0.530
C 0.494 2.038 -0.230
C -0.682 -2.391 -1.512
H -2.554 -0.438 -2.284
H 1.425 0.424 4.008
H -0.817 2.036 4.126
N -0.391 -1.804 -0.261
C -1.245 -0.681 0.111
C 2.459 0.196 1.541
H -1.796 1.239 -0.670
Cl -2.358 -3.214 -1.544
H 1.728 -0.016 -0.365
H -2.299 -0.976 0.177
C -0.206 1.774 3.281
O 0.208 0.911 -1.049
C -1.131 0.415 -0.941
O 3.247 -0.176 2.377
SMILES: NC(=O)n1ccnc1CO[C@H]1CC[C@H](Cl)NC1